## Effects of one substituent (computed, isolated molecules, 298.15 K)

### Bond dissociation enthalpy (±0.4 kcal/mol)

{"substituent": "4-chlorophenyl", "molecule": "N=C(O)Cc1ccc(Cl)cc1", "product": "N=[C]O + [CH2]c1ccc(Cl)cc1", "bond_dissociation_enthalpy_kcal_per_mol": 83.4}
{"substituent": "methoxy", "molecule": "COCC(=N)O", "product": "[CH2]OC + N=[C]O", "bond_dissociation_enthalpy_kcal_per_mol": 91.9}
{"substituent": "fluoromethyl", "molecule": "N=C(O)CCF", "product": "N=[C]O + [CH2]CF", "bond_dissociation_enthalpy_kcal_per_mol": 95.4}
{"substituent": "propargyl", "molecule": "C#CCCC(=N)O", "product": "C#CC[CH2] + N=[C]O", "bond_dissociation_enthalpy_kcal_per_mol": 95.8}
{"substituent": "fluoro", "molecule": "N=C(O)CF", "product": "N=[C]O + [CH2]F", "bond_dissociation_enthalpy_kcal_per_mol": 95.8}

### Hydrogenation of the C=N bond with [H][H] (±0.8 kcal/mol)

{"substituent": "H", "molecule": "N=CCOC(F)(F)F", "product": "NCCOC(F)(F)F", "reaction_enthalpy_kcal_per_mol": -25.9}
{"substituent": "methyl", "molecule": "CC(=N)COC(F)(F)F", "product": "CC(N)COC(F)(F)F", "reaction_enthalpy_kcal_per_mol": -22.9}
{"substituent": "propynyl", "molecule": "CC#CC(=N)COC(F)(F)F", "product": "CC#CC(N)COC(F)(F)F", "reaction_enthalpy_kcal_per_mol": -22.4}
{"substituent": "4-methylphenyl", "molecule": "Cc1ccc(C(=N)COC(F)(F)F)cc1", "product": "Cc1ccc(C(N)COC(F)(F)F)cc1", "reaction_enthalpy_kcal_per_mol": -22.1}
{"substituent": "2-furyl", "molecule": "N=C(COC(F)(F)F)c1ccco1", "product": "NC(COC(F)(F)F)c1ccco1", "reaction_enthalpy_kcal_per_mol": -21.4}